Calculated bond strengths (gas phase, 298.15 K, some bonds left out, from a machine-learned potential, ±0.02 eV)

COCCN(C)N=O

bond,radicals formed,bond dissociation enthalpy (eV)
C-H,[CH2]OCCN(C)N=O + [H] (hydrogen atom),4.190
C-H,CO[CH]CN(C)N=O + [H] (hydrogen atom),4.130
C-H,COC[CH]N(C)N=O + [H] (hydrogen atom),3.925
C-H,[CH2]N(CCOC)N=O + [H] (hydrogen atom),3.904
C-O,C[O] (methoxy radical) + [CH2]CN(C)N=O,3.769
C-O,[CH3] (methyl radical) + CN(CC[O])N=O,3.644
C-C,[CH2]OC + [CH2]N(C)N=O,3.330
C-N,[CH2]COC + C[N]N=O,3.065
C-N,COCC[N]N=O + [CH3] (methyl radical),3.007
N-N,C[N]CCOC + [N]=O,2.062

O=Cn1nncc1Cl

bond,radicals formed,bond dissociation enthalpy (eV)
C-H,O=Cn1nn[c]c1Cl + [H] (hydrogen atom),5.260
C-Cl,O=Cn1[c]cnn1 + [Cl] (chlorine atom),4.307
C-H,O=[C]n1nncc1Cl + [H] (hydrogen atom),4.247
C-N,[CH]=O (formyl radical) + ClC1=CN=N[N]1,3.755

NC1CCN(Cl)CC1

bond,radicals formed,bond dissociation enthalpy (eV)
N-H,[NH]C1CCN(Cl)CC1 + [H] (hydrogen atom),4.386
C-H,NC1[CH]CN(Cl)CC1 + [H] (hydrogen atom),4.371
C-H,N[C]1CCN(Cl)CC1 + [H] (hydrogen atom),3.958
C-N,[NH2] (amino radical) + ClN1CC[CH]CC1,3.762
Cl-N,NC1CC[N]CC1 + [Cl] (chlorine atom),2.586